Computed positions (Å), a relaxed molecule. Atoms in the order of the SMILES, hydrogens last

atom x y z
C1 -0.691 -2.506 -0.431
C2 -0.103 -1.689 0.444
C3 0.648 -0.451 0.064
C4 -0.194 0.796 0.360
O5 -1.405 0.789 -0.394
Si6 0.702 2.393 -0.089
H7 -1.258 -3.367 -0.107
H8 -0.600 -2.340 -1.497
H9 -0.212 -1.882 1.507
H10 1.584 -0.390 0.624
H11 0.890 -0.473 -1.001
H12 -0.422 0.807 1.436
H13 -1.790 -0.091 -0.316
H14 -0.154 3.560 0.183
H15 1.929 2.484 0.732
H16 1.074 2.360 -1.516

Bonds of each atom but hydrogen, with their lengths:
C1: C2 1.334, H7 1.081, H8 1.083
C2: C1 1.334, C3 1.497, H9 1.086
C3: C2 1.497, C4 1.533, H10 1.092, H11 1.092
C4: C3 1.533, O5 1.427, Si6 1.885, H12 1.100
O5: C4 1.427, H13 0.964
Si6: C4 1.885, H14 1.473, H15 1.479, H16 1.475

Double bond: C1=C2

SMILES: C=CC[C@H](O)[SiH3]